# Acidities (calculated, gas phase, 298.15 K, machine-learned potential, ±0.02 eV)

## C=CCC1CCC(CCl)C1=O

{"ion_formed": "C=CC[C-]1CCC(CCl)C1=O", "atom": "C", "deprotonation_enthalpy_ev": 15.327}

## CC(C)c1c(CO)cccc1C(N)=O

{"ion_formed": "CC(C)c1c(CO)cccc1C([NH-])=O", "atom": "N", "deprotonation_enthalpy_ev": 15.245}
{"ion_formed": "CC(C)c1c(C[O-])cccc1C(N)=O", "atom": "O", "deprotonation_enthalpy_ev": 15.826}

## CS(=O)(=O)CCO[N+](=O)[O-]

{"ion_formed": "[CH2-]S(=O)(=O)CCO[N+](=O)[O-]", "atom": "C", "deprotonation_enthalpy_ev": 15.448}

## Cc1cccc(C(=O)O)c1-c1ccccc1

{"ion_formed": "Cc1cccc(C(=O)[O-])c1-c1ccccc1", "atom": "O", "deprotonation_enthalpy_ev": 14.731}

## COC(=O)c1cc(C(C)=O)on1

{"ion_formed": "[CH2-]C(=O)c1cc(C(=O)OC)no1", "atom": "C", "deprotonation_enthalpy_ev": 15.199}